Bond lengths and angles (calculated, isolated molecules, atoms numbered as in the SMILES, hydrogens last):

**COCc1cccc(Cc2ccco2)c1**

bond: length (Å)
C1-O2: 1.412
O2-C3: 1.411
C3-C4: 1.510
C4:C5: 1.391
C5:C6: 1.392
C6:C7: 1.389
C7:C8: 1.395
C8-C9: 1.505
C9-C10: 1.490
C10:C11: 1.357
C11:C12: 1.435
C12:C13: 1.353
C13:O14: 1.362
C8:C15: 1.392
C15:C4: 1.394
O14:C10: 1.363

angle: value (degrees)
C1-O2-C3: 112.2
O2-C3-C4: 113.5
C3-C4-C5: 120.8
C3-C4-C15: 120.0
C5-C4-C15: 119.2
C4-C5-C6: 120.3
C5-C6-C7: 120.0
C6-C7-C8: 120.4
C7-C8-C9: 120.6
C7-C8-C15: 119.1
C9-C8-C15: 120.3
C8-C9-C10: 111.4
C9-C10-C11: 133.6
C9-C10-O14: 116.3

**COCc1cccc(Cc2cccs2)c1**

bond: length (Å)
C1-O2: 1.413
O2-C3: 1.409
C3-C4: 1.511
C4:C5: 1.394
C5:C6: 1.388
C6:C7: 1.392
C7:C8: 1.391
C8-C9: 1.510
C9-C10: 1.500
C10:C11: 1.367
C11:C12: 1.424
C12:C13: 1.364
C13:S14: 1.714
C8:C15: 1.395
C15:C4: 1.389
S14:C10: 1.723

angle: value (degrees)
C1-O2-C3: 112.4
O2-C3-C4: 113.8
C3-C4-C5: 120.4
C3-C4-C15: 120.4
C5-C4-C15: 119.2
C4-C5-C6: 120.3
C5-C6-C7: 120.1
C6-C7-C8: 120.3
C7-C8-C9: 121.0
C7-C8-C15: 119.1
C9-C8-C15: 119.8
C8-C9-C10: 112.9
C9-C10-C11: 128.2
C9-C10-S14: 121.1

**COCc1cccc(N[N+](=O)[O-])c1**

bond: length (Å)
C1-O2: 1.414
O2-C3: 1.410
C3-C4: 1.510
C4:C5: 1.389
C5:C6: 1.393
C6:C7: 1.387
C7:C8: 1.393
C8-N9: 1.421
N9-N10: 1.396
N10=O11: 1.212
N10-O12: 1.219
C8:C13: 1.389
C13:C4: 1.394

angle: value (degrees)
C1-O2-C3: 112.0
O2-C3-C4: 113.1
C3-C4-C5: 121.4
C3-C4-C13: 119.5
C5-C4-C13: 119.1
C4-C5-C6: 120.4
C5-C6-C7: 120.6
C6-C7-C8: 118.9
C7-C8-N9: 120.8
C7-C8-C13: 120.8
N9-C8-C13: 118.3
C8-N9-N10: 119.5
N9-N10-O11: 118.1
N9-N10-O12: 114.8

**COCc1cccc(OO)c1**

bond: length (Å)
C1-O2: 1.412
O2-C3: 1.411
C3-C4: 1.509
C4:C5: 1.387
C5:C6: 1.395
C6:C7: 1.384
C7:C8: 1.395
C8-O9: 1.376
O9-O10: 1.441
C8:C11: 1.383
C11:C4: 1.398

angle: value (degrees)
C1-O2-C3: 112.1
O2-C3-C4: 113.3
C3-C4-C5: 120.9
C3-C4-C11: 118.9
C5-C4-C11: 120.2
C4-C5-C6: 120.0
C5-C6-C7: 120.5
C6-C7-C8: 118.9
C7-C8-O9: 113.7
C7-C8-C11: 121.6
O9-C8-C11: 124.7
C8-O9-O10: 110.5
C8-C11-C4: 118.9

**COOc1cccc(C)c1**

bond: length (Å)
C1-O2: 1.417
O2-O3: 1.441
O3-C4: 1.377
C4:C5: 1.386
C5:C6: 1.393
C6:C7: 1.387
C7:C8: 1.397
C8-C9: 1.503
C8:C10: 1.390
C10:C4: 1.392

angle: value (degrees)
C1-O2-O3: 105.5
O2-O3-C4: 110.6
O3-C4-C5: 124.5
O3-C4-C10: 114.1
C5-C4-C10: 121.4
C4-C5-C6: 118.1
C5-C6-C7: 121.2
C6-C7-C8: 120.3
C7-C8-C9: 120.9
C7-C8-C10: 118.9
C9-C8-C10: 120.2
C8-C10-C4: 120.2

**COOc1cccc(COC(C)=O)c1**

bond: length (Å)
C1-O2: 1.420
O2-O3: 1.440
O3-C4: 1.375
C4:C5: 1.393
C5:C6: 1.387
C6:C7: 1.391
C7:C8: 1.391
C8-C9: 1.501
C9-O10: 1.444
O10-C11: 1.345
C11-C12: 1.499
C11=O13: 1.205
C8:C14: 1.395
C14:C4: 1.386

angle: value (degrees)
C1-O2-O3: 106.1
O2-O3-C4: 110.7
O3-C4-C5: 114.6
O3-C4-C14: 124.2
C5-C4-C14: 121.2
C4-C5-C6: 119.1
C5-C6-C7: 120.5
C6-C7-C8: 119.8
C7-C8-C9: 120.0
C7-C8-C14: 120.3
C9-C8-C14: 119.6
C8-C9-O10: 111.3
C9-O10-C11: 115.6
O10-C11-C12: 110.7